Computed bonds broken and formed (gas phase, 298.15 K, bond dissociation enthalpies in kJ/mol, ±2 kJ/mol):

CN1CCN(CN)CC1 + methane (C) → CN1CCN(C)CC1 + methylamine (CN); broken N-C in CN1CCN(CN)CC1 322.5, C-H in methane (C) 438.0; formed N-C in CN1CCN(C)CC1 338.1, C-H in methylamine (CN) 387.8; ΔH 760.5 - 725.9 = 34.6 kJ/mol